Vibrations, computed (isolated molecules, harmonic)

NS(=O)(=O)[C@@H]1CCC[C@H]1C(=O)Nc1cnccn1, C10H14N4O3S

Frequencies (harmonic, cm-1): 28, 37, 50, 63, 72, 119, 147, 154, 188, 204, 236, 260, 277, 326, 350, 370, 374, 419, 424, 506, 524, 541, 573, 590, 622, 634, 668, 675, 739, 749, 774, 851, 863, 864, 885, 888, 918, 938, 951, 962, 965, 984, 998, 1027, 1055, 1081, 1087, 1093, 1111, 1162, 1176, 1184, 1199, 1206, 1222, 1257, 1265, 1296, 1302, 1314, 1327, 1340, 1354, 1362, 1372, 1400, 1449, 1484, 1491, 1499, 1513, 1570, 1592, 1596, 1630, 1757, 3054, 3060, 3062, 3071, 3076, 3117, 3129, 3140, 3182, 3200, 3249, 3502, 3539, 3652
Zero-point energy: 667 kJ/mol
Entropy at 298.15 K (vibrations below 60 cm^-1 counted as 60): 543.8 J/(mol K)
Rotational constants (GHz): 0.695, 0.235, 0.189

COCC(=S)OC, C4H8O2S

Frequencies (harmonic, cm-1): 37, 109, 161, 192, 214, 243, 293, 362, 451, 521, 608, 766, 960, 1006, 1063, 1156, 1178, 1180, 1189, 1225, 1255, 1292, 1332, 1400, 1471, 1488, 1489, 1491, 1499, 1503, 1514, 3005, 3038, 3058, 3067, 3097, 3142, 3147, 3178
Zero-point energy: 319 kJ/mol
Entropy at 298.15 K (vibrations below 60 cm^-1 counted as 60): 377.8 J/(mol K)
Rotational constants (GHz): 3.159, 1.535, 1.192

NC[C@@H]1OCN[C@@H]1S(=O)(=O)N(C(=O)O)c1ccccn1, C10H14N4O5S

Frequencies (harmonic, cm-1): 27, 37, 50, 54, 74, 82, 111, 143, 160, 164, 187, 210, 227, 246, 260, 283, 317, 346, 388, 407, 419, 428, 444, 486, 524, 547, 557, 592, 632, 662, 693, 726, 740, 746, 755, 770, 799, 845, 875, 883, 903, 962, 981, 992, 996, 1015, 1017, 1030, 1054, 1072, 1075, 1092, 1120, 1126, 1153, 1165, 1171, 1188, 1192, 1206, 1233, 1268, 1273, 1300, 1310, 1320, 1332, 1346, 1388, 1396, 1416, 1424, 1432, 1461, 1471, 1504, 1520, 1548, 1620, 1640, 1672, 1841, 3001, 3036, 3070, 3101, 3126, 3136, 3184, 3200, 3216, 3224, 3515, 3555, 3603, 3797
Zero-point energy: 693 kJ/mol
Entropy at 298.15 K (vibrations below 60 cm^-1 counted as 60): 582.8 J/(mol K)
Rotational constants (GHz): 0.528, 0.270, 0.221

N/N=C/C=C\c1ccncc1, C8H9N3

Frequencies (harmonic, cm-1): 42, 74, 140, 176, 194, 270, 310, 387, 411, 452, 486, 548, 561, 672, 695, 710, 756, 775, 816, 867, 890, 948, 984, 1000, 1004, 1009, 1091, 1104, 1117, 1138, 1217, 1237, 1243, 1263, 1283, 1359, 1380, 1440, 1465, 1530, 1592, 1625, 1647, 1665, 1679, 3079, 3163, 3172, 3174, 3188, 3194, 3202, 3472, 3641
Zero-point energy: 422 kJ/mol
Entropy at 298.15 K (vibrations below 60 cm^-1 counted as 60): 408.8 J/(mol K)
Rotational constants (GHz): 2.539, 0.548, 0.476

N/N=C\C=C/c1ccncc1, C8H9N3

Frequencies (harmonic, cm-1): 40, 57, 129, 165, 235, 250, 337, 388, 425, 468, 498, 601, 634, 674, 719, 730, 758, 791, 817, 860, 886, 914, 985, 1005, 1007, 1008, 1063, 1092, 1106, 1113, 1216, 1234, 1244, 1283, 1310, 1362, 1366, 1438, 1452, 1529, 1592, 1624, 1646, 1669, 1678, 3150, 3169, 3174, 3176, 3180, 3194, 3210, 3496, 3638
Zero-point energy: 423 kJ/mol
Entropy at 298.15 K (vibrations below 60 cm^-1 counted as 60): 407.7 J/(mol K)
Rotational constants (GHz): 3.284, 0.528, 0.469

CC(=O)Nc1scnc1N(CC#N)COCF, C9H11FN4O2S

Frequencies (harmonic, cm-1): 15, 34, 46, 49, 53, 74, 89, 98, 113, 136, 156, 181, 229, 265, 306, 330, 353, 365, 418, 444, 479, 528, 536, 561, 585, 601, 666, 672, 717, 731, 753, 803, 855, 913, 945, 968, 982, 1002, 1013, 1026, 1061, 1067, 1135, 1183, 1196, 1217, 1243, 1283, 1305, 1310, 1316, 1344, 1373, 1409, 1427, 1430, 1454, 1465, 1481, 1487, 1494, 1509, 1523, 1533, 1622, 1746, 2302, 3019, 3038, 3046, 3059, 3097, 3104, 3141, 3155, 3157, 3226, 3565
Zero-point energy: 548 kJ/mol
Entropy at 298.15 K (vibrations below 60 cm^-1 counted as 60): 572.4 J/(mol K)
Rotational constants (GHz): 0.494, 0.376, 0.298